Acidities, computed (gas phase, 298.15 K, ±0.4 kcal/mol)

CN(C)C=CN

ion formed,atom,deprotonation enthalpy (kcal/mol)
CN(C)C=C[NH-],N,377.1

CN(C)C=CP(=O)(O)O

ion formed,atom,deprotonation enthalpy (kcal/mol)
CN(C)C=CP(=O)([O-])O,O,336.4